Conformers, calculated (isolated molecules, atoms numbered as in the SMILES, hydrogens last, from a machine-learned potential, ±0.1 kcal/mol)

OB(O)/C=C\c1ccccc1:

conformer,shape,relative energy (kcal/mol)
1,H12-O1-B2-O3 178°; O1-B2-O3-H13 0°; O1-B2-C4-C5 11°; C4-C5-C6-C7 -133°,0.00
2,H12-O1-B2-O3 -178°; O1-B2-O3-H13 179°; O1-B2-C4-C5 -27°; C4-C5-C6-C7 141°,2.26
3,H12-O1-B2-O3 -179°; O1-B2-O3-H13 1°; O1-B2-C4-C5 -150°; C4-C5-C6-C7 -146°,2.67

OB(O)/C=C/c1cccs1:

conformer,shape,relative energy (kcal/mol)
1,H11-O1-B2-O3 0°; O1-B2-O3-H12 180°; O1-B2-C4-C5 0°; C4-C5-C6-C7 -179°,0.00
2,H11-O1-B2-O3 -180°; O1-B2-O3-H12 0°; O1-B2-C4-C5 -1°; C4-C5-C6-C7 -180°,0.79
3,H11-O1-B2-O3 0°; O1-B2-O3-H12 0°; O1-B2-C4-C5 1°; C4-C5-C6-C7 180°,2.59